# Computed geometry (gas phase, Å, at the energy minimum)

## NC[C@@H](C[SiH3])[C@H]1CO1, C5H13NOSi

21
NC[C@@H](C[SiH3])[C@H]1CO1 C5H13NOSi
H -3.128 0.129 0.351
H -0.878 0.831 -0.307
H 3.241 0.728 -0.568
O -2.313 -1.223 -1.072
H 2.488 0.637 -2.809
Si 2.042 0.867 -1.412
H -3.456 -1.650 0.670
C -1.394 -1.183 0.019
N 1.154 1.238 1.343
C 0.699 -0.410 -1.081
H 0.815 -0.788 1.629
H 1.728 1.263 2.174
C -2.812 -0.900 0.230
H 0.640 2.109 1.309
H 0.189 -0.579 -2.033
H -0.567 0.200 2.098
C -0.360 -0.092 -0.024
H 1.186 -1.359 -0.829
H -1.025 -2.164 0.309
C 0.239 0.101 1.362
H 1.514 2.245 -1.359

Rotational constants (GHz): 2.712, 0.990, 0.780

## CO[C@@H]1CCC[C@@H]1/N=N/C=C(/C=O)N1CCc2c(C)nnc(Br)c21, C16H20BrN5O2

44
CO[C@@H]1CCC[C@@H]1/N=N/C=C(/C=O)N1CCc2c(C)nnc(Br)c21 C16H20BrN5O2
H -3.954 -2.122 -1.612
H 1.776 3.641 1.116
H 3.451 1.720 1.172
C 0.121 -2.102 -1.121
N 0.317 0.721 1.829
C -0.591 -0.229 -4.779
C -2.838 -0.481 -2.529
H 3.690 1.893 3.555
C -2.294 -1.356 0.898
H -3.360 -0.732 -3.449
H -0.976 0.784 -4.662
Br 0.570 -3.106 0.405
C 2.710 1.161 1.763
H 0.967 2.803 3.903
N -0.380 0.092 0.999
N 1.061 -2.000 -2.040
C 3.322 -0.660 0.424
C 2.686 1.675 3.198
O -4.319 -2.576 1.120
C 1.185 2.975 1.746
N -2.271 -1.560 -0.473
H -3.400 -1.770 2.728
H -1.447 -0.629 2.702
C -3.444 -1.208 -1.313
H 4.180 -0.114 0.019
H -4.136 -0.594 -0.747
C -0.394 -0.881 -3.447
H 3.566 -1.714 0.501
N 0.825 -1.375 -3.195
C -1.148 -1.541 -1.282
H 0.357 -0.193 -5.307
H 1.258 1.482 0.113
C -3.422 -1.954 1.642
O 3.012 -0.205 1.728
C -1.413 -0.965 -2.508
H -1.309 -0.788 -5.381
C 1.330 1.555 1.199
H 2.302 3.829 3.416
H 2.477 -0.549 -0.259
C -1.390 -0.652 1.619
C 1.766 2.913 3.175
H 0.154 3.322 1.716
H -2.869 0.604 -2.407
H 2.270 0.889 3.825

Rotational constants (GHz): 0.255, 0.154, 0.143

## CO[C@@H]1CCC[C@H]1/N=N/C=C(\C=O)N1CCc2c(C)nnc(Br)c21, C16H20BrN5O2

44
CO[C@@H]1CCC[C@H]1/N=N/C=C(\C=O)N1CCc2c(C)nnc(Br)c21 C16H20BrN5O2
N 2.557 1.992 -2.537
H -2.366 3.401 -0.450
C 0.637 3.710 -1.663
H -0.787 5.343 -1.767
H 0.118 -3.810 -1.310
H -1.586 -2.909 1.732
H -2.269 3.544 -2.204
O -0.494 -4.765 0.424
H 0.507 0.524 0.243
H 1.714 6.180 -2.640
H -0.015 -5.435 2.784
H -1.436 -3.254 -0.653
C -0.539 0.268 0.119
H 1.648 -5.379 2.190
Br 1.082 -0.295 -2.593
H 2.126 5.989 -0.940
C -0.797 -4.128 -0.801
C -0.571 4.458 -1.173
C -0.517 -2.777 1.908
H -1.319 -4.853 -1.418
H 3.353 5.688 -2.185
N -0.071 -1.521 1.312
N -0.972 2.103 -1.375
H -0.423 4.777 -0.139
C 0.276 -3.956 1.277
C 1.067 -3.711 3.514
C 0.346 2.359 -1.726
C 2.301 5.587 -1.938
H 1.123 -3.533 0.721
H 1.974 -3.160 3.259
C 1.908 4.146 -2.008
C -1.687 3.404 -1.297
H -0.989 -3.214 3.963
H 1.197 -4.123 4.513
C 0.786 -4.770 2.456
C -1.391 1.012 -0.629
N -0.987 -0.918 0.704
C -0.152 -2.793 3.405
C 1.358 1.532 -2.227
H -3.151 -0.166 -0.085
N 2.850 3.284 -2.417
O -3.603 1.285 -1.418
C -2.831 0.671 -0.714
H 0.025 -1.787 3.782

Rotational constants (GHz): 0.328, 0.108, 0.101

## CN(C)[C@@H](N)CCl, C4H11ClN2

18
CN(C)[C@@H](N)CCl C4H11ClN2
H -0.272 0.362 1.660
C -1.588 -0.285 0.119
N -0.548 1.895 0.198
C 1.344 -1.206 0.586
H 0.463 0.887 -1.854
H 0.323 -0.887 -1.845
N 0.880 0.036 0.001
C 0.886 -0.029 -1.452
H 1.915 -0.123 -1.796
H -1.443 -1.351 0.264
H 0.727 -2.077 0.319
H 2.357 -1.403 0.238
H -1.821 -0.072 -0.919
C -0.369 0.507 0.578
Cl -3.030 0.168 1.077
H 0.219 2.442 0.566
H 1.366 -1.119 1.671
H -1.409 2.255 0.589

Rotational constants (GHz): 3.755, 1.185, 1.071

## O=C(N[C@@H]1CS[C@@H]2CCCC[C@@H]12)n1cncn1, C11H16N4OS

33
O=C(N[C@@H]1CS[C@@H]2CCCC[C@@H]12)n1cncn1 C11H16N4OS
H -0.471 -1.512 0.526
H -2.152 -0.110 -3.037
C 0.707 0.954 -0.378
C -0.097 0.125 -2.485
C 0.543 2.297 -1.096
C 1.613 0.161 4.368
H -2.350 -1.855 -1.021
N 0.584 1.116 1.055
N 0.018 1.521 3.646
H 0.860 -0.348 -2.723
C -1.192 -0.584 -3.259
C -1.361 -2.215 -1.321
H -0.249 2.880 -0.626
H -0.614 1.991 5.583
O 2.265 -0.325 1.645
H -2.017 -2.579 -3.346
H 1.702 0.548 -0.561
N 1.026 0.689 3.273
C 1.362 0.433 1.909
H 2.436 -0.528 4.300
H -0.151 1.678 1.455
C 0.066 1.439 4.959
H -0.276 -2.525 -3.152
N 1.032 0.613 5.456
C -0.328 0.020 -0.988
C -1.210 -2.055 -2.834
H 0.696 -1.850 -0.743
S 0.060 1.912 -2.815
H -1.322 0.437 -0.773
H -1.027 -0.500 -4.334
H 1.461 2.878 -1.083
H -1.317 -3.271 -1.053
C -0.297 -1.433 -0.549

Rotational constants (GHz): 0.876, 0.218, 0.193

## O=C(N[C@@H]1CS[C@H]2CCCC[C@@H]21)n1cncn1, C11H16N4OS

33
O=C(N[C@@H]1CS[C@H]2CCCC[C@@H]21)n1cncn1 C11H16N4OS
N 0.552 -1.348 0.509
C -0.707 2.808 -1.468
H -0.668 -2.206 -0.904
C 0.096 -1.431 -0.867
N 0.358 -1.448 2.800
C -1.567 0.574 -0.618
H 0.166 1.855 -3.212
H -0.366 3.128 -0.479
H 1.462 -0.972 0.731
H -0.989 3.711 -2.011
C 1.272 -1.761 -1.783
C 0.449 2.108 -2.187
C -0.254 -1.668 1.529
H -1.253 0.767 0.412
C 0.776 0.833 -1.431
C -1.922 1.894 -1.307
H -1.174 -2.084 4.131
H -0.758 -0.267 -2.411
O -1.381 -2.103 1.472
H 1.963 -2.462 -1.322
H -2.702 2.409 -0.747
N 1.606 -0.932 2.945
H 1.053 1.106 -0.408
N 0.657 -1.333 4.961
H -2.336 1.674 -2.296
H -2.435 -0.083 -0.569
C 1.735 -0.885 4.254
H 0.908 -2.184 -2.717
S 2.127 -0.178 -2.125
H 2.632 -0.517 4.719
H 1.319 2.764 -2.240
C -0.187 -1.676 4.015
C -0.432 -0.093 -1.378

Rotational constants (GHz): 0.708, 0.262, 0.240